Calculated interaction energies of [F-] and CC#N, F···H (isolated molecules, molecules kept rigid in the shapes that they have in contact, zero with the same shapes far apart, from a machine-learned potential, ±0.1 kcal/mol)

distance (Å)	interaction energy (kcal/mol)
1.10	-13.3
1.30	-24.2
1.50	-26.5
1.70	-25.3
1.90	-22.9
2.20	-18.8
2.50	-15.4
3.00	-11.1
3.50	-8.4
4.50	-5.2
5.50	-3.5
7.50	-1.9